Reaction enthalpies from bond strengths, computed (isolated molecules, 298.15 K, bond dissociation enthalpies in kcal/mol, ±0.6 kcal/mol)

CS(=O)(=O)N1CC(C(F)(F)F)CC1=O + ClCl (chlorine) → Cl (hydrogen chloride) + CS(=O)(=O)N1CC(C(F)(F)F)C(Cl)C1=O: ΔH -24.1 kcal/mol
  broken: H-C in CS(=O)(=O)N1CC(C(F)(F)F)CC1=O 96.4, Cl-Cl in ClCl (chlorine) 57.8
  formed: H-Cl in Cl (hydrogen chloride) 103.0, C-Cl in CS(=O)(=O)N1CC(C(F)(F)F)C(Cl)C1=O 75.3